## Bonds broken and formed, calculated (gas phase, 298.15 K, bond dissociation enthalpies in kJ/mol, from a machine-learned potential, ±2 kJ/mol)

CSc1ccc([N+](=O)[O-])cn1 + CCl -> C + CSc1ccc([N+](=O)[O-])c(Cl)n1
Broken: H-C in CSc1ccc([N+](=O)[O-])cn1 459, C-Cl in CCl 350
Formed: H-C in C 438, C-Cl in CSc1ccc([N+](=O)[O-])c(Cl)n1 370
ΔH = 809 - 808 = 1 kJ/mol